Computed reaction enthalpies from bond strengths (gas phase, 298.15 K, bond dissociation enthalpies in kJ/mol, from a machine-learned potential, ±2 kJ/mol)

CC(=O)OC1CCC(=O)C(C#N)C1 + [H][H] (hydrogen) → C (methane) + N#CC1CC(OC=O)CCC1=O: ΔH -17 kJ/mol
  broken: C-C in CC(=O)OC1CCC(=O)C(C#N)C1 401, H-H in [H][H] (hydrogen) 435
  formed: C-H in C (methane) 438, C-H in N#CC1CC(OC=O)CCC1=O 415

CC(=O)OC1CCC(=O)C(C(F)(F)F)C1 + O (water) → OC(F)(F)F + CC(=O)OC1CCC(=O)CC1: ΔH 0 kJ/mol
  broken: C-C in CC(=O)OC1CCC(=O)C(C(F)(F)F)C1 368, O-H in O (water) 496
  formed: C-O in OC(F)(F)F 480, C-H in CC(=O)OC1CCC(=O)CC1 384